Computed bond dissociation enthalpies of NCc1cccc(CC[N+](=O)[O-])c1 (isolated molecules, 298.15 K, from a machine-learned potential, ±2 kJ/mol)

bond: radicals formed; bond dissociation enthalpy (kJ/mol)
- C-N: [CH2]Cc1cccc(CN)c1 + O=[N+][O-]; 264
- C-N: [NH2] (amino radical) + [CH2]c1cccc(CC[N+](=O)[O-])c1; 308
- C-C: [CH2]c1cccc(CN)c1 + [CH2][N+](=O)[O-]; 331
- C-H: N[CH]c1cccc(CC[N+](=O)[O-])c1 + [H] (hydrogen atom); 337
- C-H: NCc1cccc([CH]C[N+](=O)[O-])c1 + [H] (hydrogen atom); 375
- C-C: [CH2]N + O=[N+]([O-])CCc1c[c]ccc1; 401
- C-H: NCc1cccc(C[CH][N+](=O)[O-])c1 + [H] (hydrogen atom); 406
- N-H: [NH]Cc1cccc(CC[N+](=O)[O-])c1 + [H] (hydrogen atom); 421
- C-C: NCc1c[c]ccc1 + [CH2]C[N+](=O)[O-]; 438
- C-H: NCc1c[c]cc(CC[N+](=O)[O-])c1 + [H] (hydrogen atom); 471
- C-H: NCc1[c]c(CC[N+](=O)[O-])ccc1 + [H] (hydrogen atom); 471
- C-H: NCc1cc[c]c(CC[N+](=O)[O-])c1 + [H] (hydrogen atom); 472
- C-H: NCc1[c]ccc(CC[N+](=O)[O-])c1 + [H] (hydrogen atom); 472